Calculated geometry (isolated molecules, Å, at the energy minimum)

33
C13H18O2
C -0.588 2.035 -0.896
C 0.579 -0.951 2.051
H -3.743 1.126 -1.744
H -2.620 -1.858 1.042
C -1.951 0.419 -2.696
C 1.640 1.324 -1.837
C -0.563 0.481 -2.724
C -2.663 1.169 -1.764
H -2.055 -0.238 1.446
H 2.008 1.306 -2.863
H 3.332 0.199 -1.101
H 1.991 2.246 -1.374
H -0.055 2.660 -0.191
H 1.908 -2.503 2.713
C 0.135 1.291 -1.828
C -1.741 -1.216 1.079
H -0.014 -0.100 -3.455
C 2.244 0.136 -1.078
C -1.978 1.977 -0.865
H 1.936 -0.807 -1.525
H -1.045 -1.932 2.992
H -2.477 -0.208 -3.402
C 1.629 -1.489 2.997
H -0.379 -2.804 1.623
H 1.237 -1.510 4.014
H 0.319 0.073 2.321
C 1.811 0.177 0.365
O 2.033 1.103 1.107
H 2.514 -0.857 2.983
O 1.122 -0.918 0.708
C -0.666 -1.811 1.976
H -1.375 -1.083 0.062
H -2.524 2.564 -0.139
SMILES: CC[C@@H](C)OC(=O)CCc1ccccc1